Calculated conformers (isolated molecules, atoms numbered as in the SMILES, hydrogens last, ±0.1 kcal/mol)

CS(=O)(=O)CN(C=O)CO

| conformer | shape | energy above the lowest (kcal/mol) |
| --- | --- | --- |
| 1 | C1-S2-C5-N6 -62°; S2-C5-N6-C7 97°; C5-N6-C7-O8 -2°; C5-N6-C9-O10 94°; N6-C9-O10-H19 -66°; hydrogen bond O10-H···O3 1.93 Å | 0.00 |
| 2 | C1-S2-C5-N6 -63°; S2-C5-N6-C7 108°; C5-N6-C7-O8 -4°; C5-N6-C9-O10 -32°; N6-C9-O10-H19 86°; hydrogen bond O10-H···O3 2.19 Å | 4.04 |
| 3 | C1-S2-C5-N6 -70°; S2-C5-N6-C7 -76°; C5-N6-C7-O8 168°; C5-N6-C9-O10 -98°; N6-C9-O10-H19 -68° | 4.06 |
| 4 | C1-S2-C5-N6 179°; S2-C5-N6-C7 -102°; C5-N6-C7-O8 -3°; C5-N6-C9-O10 -90°; N6-C9-O10-H19 68°; hydrogen bond O10-H···O3 1.98 Å | 4.48 |
| 5 | C1-S2-C5-N6 -58°; S2-C5-N6-C7 105°; C5-N6-C7-O8 -174°; C5-N6-C9-O10 -23°; N6-C9-O10-H19 82°; hydrogen bond O10-H···O3 2.04 Å | 5.45 |

CS(=O)(=O)CN(C=O)COc1ccccc1

| conformer | shape | energy above the lowest (kcal/mol) |
| --- | --- | --- |
| 1 | C1-S2-C5-N6 -67°; S2-C5-N6-C7 102°; C5-N6-C7-O8 -7°; C5-N6-C9-O10 -75°; N6-C9-O10-C11 176° | 0.00 |
| 2 | C1-S2-C5-N6 -61°; S2-C5-N6-C7 -73°; C5-N6-C7-O8 -176°; C5-N6-C9-O10 -65°; N6-C9-O10-C11 -81° | 1.34 |
| 3 | C1-S2-C5-N6 61°; S2-C5-N6-C7 -101°; C5-N6-C7-O8 8°; C5-N6-C9-O10 -172°; N6-C9-O10-C11 73° | 1.87 |
| 4 | C1-S2-C5-N6 53°; S2-C5-N6-C7 -105°; C5-N6-C7-O8 0°; C5-N6-C9-O10 -99°; N6-C9-O10-C11 173° | 2.35 |
| 5 | C1-S2-C5-N6 51°; S2-C5-N6-C7 -106°; C5-N6-C7-O8 1°; C5-N6-C9-O10 -100°; N6-C9-O10-C11 171° | 2.37 |

CS(=O)(=O)CN(C=O)CS

| conformer | shape | energy above the lowest (kcal/mol) |
| --- | --- | --- |
| 1 | C1-S2-C5-N6 -68°; S2-C5-N6-C7 102°; C5-N6-C7-O8 -6°; C5-N6-C9-S10 -64°; N6-C9-S10-H19 96° | 0.00 |
| 2 | C1-S2-C5-N6 -58°; S2-C5-N6-C7 98°; C5-N6-C7-O8 -3°; C5-N6-C9-S10 109°; N6-C9-S10-H19 -72° | 0.20 |
| 3 | C1-S2-C5-N6 52°; S2-C5-N6-C7 -108°; C5-N6-C7-O8 179°; C5-N6-C9-S10 -104°; N6-C9-S10-H19 86° | 2.23 |